**Isomers (computed, isolated molecules, 298.15 K)**

C15H18ClN3S (±1.3 kJ/mol)

isomer	enthalpy above the lowest of these (kJ/mol)
CS[C@H]1CCCC[C@@H]1/C=C/c1n[nH]c2cnc(Cl)cc12	0
CS[C@H]1CCCC[C@H]1/C=C/c1n[nH]c2cnc(Cl)cc12	2
CS[C@H]1CCCC[C@@H]1/C=C\c1n[nH]c2cnc(Cl)cc12	3
CS[C@H]1CCCC[C@H]1/C=C\c1n[nH]c2cnc(Cl)cc12	6

C13H9ClN2 (±3 kJ/mol)

isomer	enthalpy above the lowest of these (kJ/mol)
Clc1ccc2nc(-c3ccccc3)[nH]c2c1	0
Clc1nc2ccc(-c3ccccc3)cc2[nH]1	19
N#Cc1ccc(-c2cccnc2CCl)cc1	79
N#Cc1ccc(-c2ncccc2CCl)cc1	79
CC#Cc1ccnc(-c2ccc(Cl)cc2)n1	198

C12H23NO2 (±1 kJ/mol)

isomer	enthalpy above the lowest of these (kJ/mol)
COC(=O)C[C@H](C)[C@H]1CCCCCNC1	0
COC(=O)C[C@H](C)[C@@H]1CCCCCNC1	5